**Reaction enthalpies from bond strengths, calculated (gas phase, 298.15 K, bond dissociation enthalpies in kJ/mol, ±2 kJ/mol)**

COC(=O)CC(O)CNC(C)=O + OO → O + COC(=O)CC(O)(O)CNC(C)=O; broken H-C in COC(=O)CC(O)CNC(C)=O 386.2, O-O in OO 209.5; formed H-O in O 496.4, C-O in COC(=O)CC(O)(O)CNC(C)=O 411.8; ΔH 595.7 - 908.2 = -312.5 kJ/mol